Conformers (computed, isolated molecules, atoms numbered as in the SMILES, hydrogens last, from a machine-learned potential, ±0.4 kJ/mol):

O=C(O)CNc1cc2c(F)c(O)nnc2nn1

{"conformer": "1", "shape": "O1-C2-O3-H18 0°; O1-C2-C4-N5 2°; C2-C4-N5-C6 -172°; C4-N5-C6-C7 174°; C9-C11-O12-H23 -180°", "delta_e_kj_per_mol": 0.0}
{"conformer": "2", "shape": "O1-C2-O3-H18 -1°; O1-C2-C4-N5 11°; C2-C4-N5-C6 64°; C4-N5-C6-C7 -164°; C9-C11-O12-H23 180°", "delta_e_kj_per_mol": 2.5}
{"conformer": "3", "shape": "O1-C2-O3-H18 2°; O1-C2-C4-N5 -169°; C2-C4-N5-C6 64°; C4-N5-C6-C7 -169°; C9-C11-O12-H23 -180°", "delta_e_kj_per_mol": 9.2}
{"conformer": "4", "shape": "O1-C2-O3-H18 0°; O1-C2-C4-N5 166°; C2-C4-N5-C6 174°; C4-N5-C6-C7 -170°; C9-C11-O12-H23 -180°", "delta_e_kj_per_mol": 12.8}

O=C(O)CNc1nnon1

{"conformer": "1", "shape": "O1-C2-O3-H11 -1°; O1-C2-C4-N5 -9°; C2-C4-N5-C6 165°; C4-N5-C6-N7 -169°", "delta_e_kj_per_mol": 0.0}
{"conformer": "2", "shape": "O1-C2-O3-H11 0°; O1-C2-C4-N5 -9°; C2-C4-N5-C6 -72°; C4-N5-C6-N7 165°", "delta_e_kj_per_mol": 1.6}
{"conformer": "3", "shape": "O1-C2-O3-H11 1°; O1-C2-C4-N5 -3°; C2-C4-N5-C6 -67°; C4-N5-C6-N7 -24°", "delta_e_kj_per_mol": 5.7}
{"conformer": "4", "shape": "O1-C2-O3-H11 -2°; O1-C2-C4-N5 167°; C2-C4-N5-C6 -68°; C4-N5-C6-N7 167°", "delta_e_kj_per_mol": 7.6}
{"conformer": "5", "shape": "O1-C2-O3-H11 -1°; O1-C2-C4-N5 164°; C2-C4-N5-C6 172°; C4-N5-C6-N7 -168°", "delta_e_kj_per_mol": 10.4}

O=C(O)CO[C@H]1CC[C@]23CCO[C@H]2CSC[C@@H]13

{"conformer": "1", "shape": "O1-C2-O3-H18 1°; O1-C2-C4-O5 -1°; C2-C4-O5-C6 76°; C4-O5-C6-C7 83°; C8 on C9 equatorial; C10 on C9 axial; O12 on C13 equatorial; C6 on C17 equatorial", "delta_e_kj_per_mol": 0.0}
{"conformer": "2", "shape": "O1-C2-O3-H18 179°; O1-C2-C4-O5 -178°; C2-C4-O5-C6 -175°; C4-O5-C6-C7 77°; C8 on C9 equatorial; C10 on C9 axial; O12 on C13 equatorial; C6 on C17 equatorial; hydrogen bond O3-H···O5 1.91 Å", "delta_e_kj_per_mol": 2.9}
{"conformer": "3", "shape": "O1-C2-O3-H18 0°; O1-C2-C4-O5 3°; C2-C4-O5-C6 -105°; C4-O5-C6-C7 70°; C8 on C9 equatorial; C10 on C9 axial; O12 on C13 equatorial; C6 on C17 equatorial", "delta_e_kj_per_mol": 3.6}
{"conformer": "4", "shape": "O1-C2-O3-H18 0°; O1-C2-C4-O5 -170°; C2-C4-O5-C6 76°; C4-O5-C6-C7 82°; C8 on C9 equatorial; C10 on C9 axial; O12 on C13 equatorial; C6 on C17 equatorial", "delta_e_kj_per_mol": 4.3}
{"conformer": "5", "shape": "O1-C2-O3-H18 1°; O1-C2-C4-O5 -1°; C2-C4-O5-C6 77°; C4-O5-C6-C7 84°", "delta_e_kj_per_mol": 6.3}

O=C(O)CO[C@H]1CC[C@@]23CCO[C@H]2CSC[C@H]13

{"conformer": "1", "shape": "O1-C2-O3-H18 0°; O1-C2-C4-O5 -2°; C2-C4-O5-C6 76°; C4-O5-C6-C7 78°", "delta_e_kj_per_mol": 0.0}
{"conformer": "2", "shape": "O1-C2-O3-H18 -180°; O1-C2-C4-O5 -179°; C2-C4-O5-C6 -180°; C4-O5-C6-C7 73°; hydrogen bond O3-H···O5 1.92 Å", "delta_e_kj_per_mol": 1.5}
{"conformer": "3", "shape": "O1-C2-O3-H18 0°; O1-C2-C4-O5 5°; C2-C4-O5-C6 -75°; C4-O5-C6-C7 152°", "delta_e_kj_per_mol": 2.7}
{"conformer": "4", "shape": "O1-C2-O3-H18 -180°; O1-C2-C4-O5 -165°; C2-C4-O5-C6 84°; C4-O5-C6-C7 77°; hydrogen bond O3-H···O5 1.99 Å", "delta_e_kj_per_mol": 4.0}
{"conformer": "5", "shape": "O1-C2-O3-H18 180°; O1-C2-C4-O5 176°; C2-C4-O5-C6 -117°; C4-O5-C6-C7 66°; hydrogen bond O3-H···O5 1.94 Å", "delta_e_kj_per_mol": 6.2}

O=C(O)CO[C@H]1CCCO[C@H](S)[C@H]1CO

{"conformer": "1", "shape": "O1-C2-O3-H16 -180°; O1-C2-C4-O5 -171°; C2-C4-O5-C6 -135°; C4-O5-C6-C7 58°; O10-C11-S12-H27 -92°; hydrogen bond O3-H···O10 2.15 Å; hydrogen bond O3-H···O5 1.97 Å", "delta_e_kj_per_mol": 0.0}
{"conformer": "2", "shape": "O1-C2-O3-H16 180°; O1-C2-C4-O5 166°; C2-C4-O5-C6 143°; C4-O5-C6-C7 75°; O10-C11-S12-H27 64°; hydrogen bond O3-H···O5 2.02 Å; hydrogen bond O3-H···O15 1.93 Å", "delta_e_kj_per_mol": 2.7}
{"conformer": "3", "shape": "O1-C2-O3-H16 0°; O1-C2-C4-O5 -2°; C2-C4-O5-C6 76°; C4-O5-C6-C7 89°; O10-C11-S12-H27 69°; hydrogen bond O15-H···O5 2.28 Å", "delta_e_kj_per_mol": 4.0}
{"conformer": "4", "shape": "O1-C2-O3-H16 0°; O1-C2-C4-O5 -160°; C2-C4-O5-C6 76°; C4-O5-C6-C7 70°; O10-C11-S12-H27 -62°; hydrogen bond O15-H···O5 2.13 Å", "delta_e_kj_per_mol": 6.6}
{"conformer": "5", "shape": "O1-C2-O3-H16 0°; O1-C2-C4-O5 167°; C2-C4-O5-C6 164°; C4-O5-C6-C7 65°; O10-C11-S12-H27 65°; hydrogen bond O15-H···O5 2.04 Å", "delta_e_kj_per_mol": 6.8}

O=C(O)CO[C@H]1CCCO[C@@H](S)[C@@H]1CO

{"conformer": "1", "shape": "O1-C2-O3-H16 179°; O1-C2-C4-O5 -171°; C2-C4-O5-C6 79°; C4-O5-C6-C7 76°; O10-C11-S12-H27 -64°; hydrogen bond O3-H···O5 2.24 Å; hydrogen bond O3-H···O15 1.81 Å", "delta_e_kj_per_mol": 0.0}
{"conformer": "2", "shape": "O1-C2-O3-H16 -179°; O1-C2-C4-O5 -160°; C2-C4-O5-C6 91°; C4-O5-C6-C7 89°; O10-C11-S12-H27 -64°; hydrogen bond O3-H···O5 2.27 Å; hydrogen bond O3-H···O15 1.92 Å; hydrogen bond O15-H···O5 1.95 Å", "delta_e_kj_per_mol": 15.5}
{"conformer": "3", "shape": "O1-C2-O3-H16 0°; O1-C2-C4-O5 -6°; C2-C4-O5-C6 75°; C4-O5-C6-C7 80°; O10-C11-S12-H27 180°; hydrogen bond O15-H···O1 2.05 Å", "delta_e_kj_per_mol": 18.3}
{"conformer": "4", "shape": "O1-C2-O3-H16 -1°; O1-C2-C4-O5 0°; C2-C4-O5-C6 -104°; C4-O5-C6-C7 69°; O10-C11-S12-H27 98°; hydrogen bond O15-H···O5 1.99 Å", "delta_e_kj_per_mol": 18.7}
{"conformer": "5", "shape": "O1-C2-O3-H16 0°; O1-C2-C4-O5 -164°; C2-C4-O5-C6 74°; C4-O5-C6-C7 73°; O10-C11-S12-H27 -65°; hydrogen bond O15-H···O5 2.00 Å", "delta_e_kj_per_mol": 18.7}